Calculated geometry (isolated molecules, Å, at the energy minimum)

20
C6H9FO3S
O -1.055 0.917 1.338
C 0.485 -0.344 -2.966
S -0.963 0.043 -1.965
H 0.292 -1.302 -3.441
F -0.234 -0.711 3.969
H -1.760 -1.131 2.736
O 1.785 2.300 -0.804
H -0.687 -2.491 3.163
H 1.377 -0.426 -2.348
C -0.100 0.225 1.140
C -0.728 -1.436 2.897
H -0.142 -1.849 0.876
H 1.175 -1.301 1.904
C 0.839 1.613 -0.574
C -0.452 1.659 -1.356
H -1.257 2.019 -0.720
H -0.295 2.352 -2.179
H 0.632 0.412 -3.733
O 0.970 0.611 0.378
C 0.119 -1.159 1.683

Structure: CSCC(=O)OC(=O)CCF

21
C6H10O4S
O 0.608 -0.830 -0.572
H 0.378 -0.049 -3.243
O 0.977 -0.243 2.210
H -0.951 -2.045 1.261
C 1.088 1.250 -1.686
O 0.278 1.111 0.532
S -2.487 -0.187 1.433
C 0.657 0.368 -0.552
H 2.077 -1.126 -2.178
C 0.122 0.445 1.750
C -1.220 0.717 2.353
H -1.869 -2.076 2.795
H -1.471 1.771 2.259
H 0.331 2.024 -1.827
H 1.588 1.126 -3.764
H -2.659 -2.524 1.272
O 2.363 -0.478 -2.829
H -1.210 0.419 3.398
C 1.308 0.450 -2.959
H 2.009 1.750 -1.383
C -1.918 -1.872 1.728

Structure: CSCC(=O)OC(=O)CCO